# Calculated tautomeric equilibria (gas phase, 298.15 K, ±0.5 kcal/mol)

tautomer A,tautomer B,ΔH (A to B) (kcal/mol),ΔG (A to B) (kcal/mol),B at equilibrium (%)
C=CC=C(C(=O)c1ccc(C)cc1)[N+](=O)[O-],C=CC=C(C(O)=c1ccc(=C)cc1)[N+](=O)[O-],24.6,25.9,<1
C=CC=C(C(=O)c1ccc(C)cc1)[N+](=O)[O-],C=CC=C(C(=O)C1C=CC(=C)C=C1)[N+](=O)[O-],31.4,32.3,<1
C=CC=C(C(C)=O)C(=O)C1CC1,C=CC=C(C(=C)O)C(=O)C1CC1,10.0,10.7,<1
C=CC=C(C(C)=O)C(=O)C1CC1,C=CC=C(C(=C)O)C(O)=C1CC1,31.7,31.6,<1
C=CC=C(C(C)=O)C(=O)C1CC1,C=CC=C(C(C)=O)C(O)=C1CC1,21.3,20.8,<1
C=CC=C(C(N)=O)C(=O)C(C)C,C=CC=C(C(N)=O)C(O)=C(C)C,8.0,7.9,<1
C=CC=C(C(N)=O)C(=O)C(C)C,C=CC=C(C(=N)O)C(O)=C(C)C,22.3,22.1,<1
C=CC=C(C(N)=O)C(=O)C(C)C,C=CC=C(C(=N)O)C(=O)C(C)C,14.1,14.4,<1
C=CC=C(C(N)=O)C(=O)c1ccc([N+](=O)[O-])cc1,C=CC=C(C(=N)O)C(=O)c1ccc([N+](=O)[O-])cc1,13.8,13.8,<1